**Isomers (computed, isolated molecules, 298.15 K, ±0.011 eV)**

C2H4BrFO

isomer: enthalpy above the lowest of these (eV)
FCOCBr: 0.211
OC[C@@H](F)Br: 0.055
O[C@@H](Br)CF: 0.000

C7H11NO

CC(=O)/N=C\C1CCC1: 0.062
CC(=O)/N=C/C1CCC1: 0.000

C13H17NO2

CC(=O)O[C@H]1CC[C@@H](c2ccncc2)CC1: 0.005
CC(=O)O[C@H]1CC[C@H](c2ccncc2)CC1: 0.000